## Computed bond dissociation enthalpies (gas phase, 298.15 K, machine-learned potential, ±1.8 kJ/mol)

### O=[N+]([O-])OC[SiH3]

bond,radicals formed,bond dissociation enthalpy (kJ/mol)
N-O,O=[N+][O-] + [O]C[SiH3],145.9
C-O,[O][N+](=O)[O-] + [CH2][SiH3],321.3
C-Si,[CH2]O[N+](=O)[O-] + [SiH3],347.0
Si-H,O=[N+]([O-])OC[SiH2] + [H],387.9
C-H,O=[N+]([O-])O[CH][SiH3] + [H],392.6

### OB(O)CBr

bond,radicals formed,bond dissociation enthalpy (kJ/mol)
C-Br,[CH2]B(O)O + [Br],283.8
C-H,OB(O)[CH]Br + [H],393.0
C-B,O[B]O + [CH2]Br,438.7
O-H,[O]B(O)CBr + [H],487.6
B-O,[OH] + O[B]CBr,619.8

### CS(=O)(=O)CC#CCS

bond,radicals formed,bond dissociation enthalpy (kJ/mol)
C-S,C[S](=O)=O + [CH2]C#CCS,248.7
C-S,[CH2]C#CCS(C)(=O)=O + [SH],260.7
C-S,[CH3] + O=[S](=O)CC#CCS,307.3
C-H,CS(=O)(=O)CC#C[CH]S + [H],353.1
S-H,CS(=O)(=O)CC#CC[S] + [H],368.4
C-H,CS(=O)(=O)[CH]C#CCS + [H],381.2
C-H,[CH2]S(=O)(=O)CC#CCS + [H],438.3
C-C,[C]#CCS(C)(=O)=O + [CH2]S,496.6
C-C,[CH2]S(C)(=O)=O + [C]#CCS,531.0